## Vibrations, calculated (isolated molecules, harmonic)

### C#CC1CCN(Br)CC1, C7H10BrN

Harmonic vibrations (cm^-1): 69, 122, 181, 232, 250, 261, 304, 414, 446, 460, 517, 527, 652, 652, 688, 819, 829, 894, 942, 978, 1007, 1046, 1080, 1120, 1138, 1157, 1191, 1273, 1279, 1298, 1324, 1335, 1364, 1373, 1400, 1403, 1479, 1493, 1500, 1515, 2172, 2972, 2972, 3019, 3054, 3056, 3106, 3108, 3110, 3111, 3462
Zero-point energy: 414 kJ/mol
Entropy at 298.15 K (vibrations below 60 cm^-1 counted as 60): 394.3 J/(mol K)
Rotational constants (GHz): 4.495, 0.468, 0.436

### C#CC1CCN(C(C)C)CC1, C10H17N

Harmonic vibrations (cm^-1): 62, 67, 124, 163, 215, 224, 249, 267, 277, 295, 364, 393, 451, 460, 485, 517, 541, 602, 644, 645, 759, 829, 836, 884, 924, 947, 951, 980, 1000, 1007, 1076, 1094, 1127, 1129, 1148, 1161, 1176, 1214, 1228, 1280, 1286, 1312, 1326, 1349, 1359, 1367, 1375, 1398, 1401, 1407, 1424, 1429, 1480, 1491, 1493, 1495, 1503, 1508, 1510, 1520, 2170, 2913, 2922, 3013, 3033, 3037, 3041, 3049, 3050, 3074, 3096, 3100, 3103, 3110, 3116, 3116, 3131, 3464
Zero-point energy: 663 kJ/mol
Entropy at 298.15 K (vibrations below 60 cm^-1 counted as 60): 438.3 J/(mol K)
Rotational constants (GHz): 2.885, 0.551, 0.521

### C#CC1CCN(C(F)(F)F)CC1, C8H10F3N

Harmonic vibrations (cm^-1): 59, 70, 122, 149, 206, 259, 261, 273, 360, 421, 454, 456, 474, 526, 529, 601, 604, 652, 653, 701, 784, 830, 841, 955, 974, 978, 1011, 1072, 1079, 1132, 1138, 1148, 1184, 1192, 1258, 1263, 1301, 1312, 1331, 1332, 1377, 1391, 1398, 1409, 1435, 1482, 1495, 1507, 1520, 2174, 2980, 2982, 3014, 3056, 3058, 3109, 3111, 3131, 3132, 3464
Zero-point energy: 456 kJ/mol
Entropy at 298.15 K (vibrations below 60 cm^-1 counted as 60): 429.6 J/(mol K)
Rotational constants (GHz): 2.504, 0.475, 0.442